Bond dissociation enthalpies, computed (gas phase, 298.15 K, some bonds left out, ±2 kJ/mol):

ON=C(F)c1cn[nH]c1:

| bond | radicals formed | bond dissociation enthalpy (kJ/mol) |
| --- | --- | --- |
| N-O | [OH] + [N]=C(F)c1cn[nH]c1 | 274.3 |
| C-F | ON=[C]c1cn[nH]c1 + [F] | 501.9 |
| C-C | ON=[C]F + [c]1cn[nH]c1 | 530.7 |
| O-H | [O]N=C(F)c1cn[nH]c1 + [H] | 369.3 |
| C-H | ON=C(F)c1[c]n[nH]c1 + [H] | 496.9 |
| N-H | ON=C(F)C1=C[N]N=C1 + [H] | 441.5 |
| C-H | ON=C(F)c1[c][nH]nc1 + [H] | 505.1 |

CC(=O)c1cccc(O)n1:

| bond | radicals formed | bond dissociation enthalpy (kJ/mol) |
| --- | --- | --- |
| C-C | [CH3] + O=[C]c1cccc(O)n1 | 368.9 |
| C-C | C[C]=O + Oc1ccc[c]n1 | 395.9 |
| C-O | CC(=O)c1ccc[c]n1 + [OH] | 480.6 |
| C-H | [CH2]C(=O)c1cccc(O)n1 + [H] | 400.5 |
| C-H | CC(=O)c1[c]ccc(O)n1 + [H] | 487.1 |
| C-H | CC(=O)c1c[c]cc(O)n1 + [H] | 471.2 |
| C-H | CC(=O)c1cc[c]c(O)n1 + [H] | 481.8 |
| O-H | CC(=O)c1cccc([O])n1 + [H] | 405.6 |

C(Oc1ccccc1)=C(c1ccncc1)C1CC1:

| bond | radicals formed | bond dissociation enthalpy (kJ/mol) |
| --- | --- | --- |
| C-O | [CH]=C(c1ccncc1)C1CC1 + [O]c1ccccc1 | 332.9 |
| C-O | [O]C=C(c1ccncc1)C1CC1 + [c]1ccccc1 | 302.1 |
| C-C | [C](=COc1ccccc1)C1CC1 + [c]1ccncc1 | 477.8 |
| C-C | [C](=COc1ccccc1)c1ccncc1 + [CH]1CC1 | 441.5 |
| C-H | [C](Oc1ccccc1)=C(c1ccncc1)C1CC1 + [H] | 449.9 |
| C-H | [c]1ccccc1OC=C(c1ccncc1)C1CC1 + [H] | 472.6 |
| C-H | [c]1cccc(OC=C(c2ccncc2)C2CC2)c1 + [H] | 472.1 |
| C-H | [c]1ccc(OC=C(c2ccncc2)C2CC2)cc1 + [H] | 475.6 |
| C-H | [c]1cnccc1C(=COc1ccccc1)C1CC1 + [H] | 471.0 |
| C-H | [c]1cc(C(=COc2ccccc2)C2CC2)ccn1 + [H] | 448.3 |
| C-H | C(Oc1ccccc1)=C([C]1CC1)c1ccncc1 + [H] | 394.9 |
| C-H | [CH]1CC1C(=COc1ccccc1)c1ccncc1 + [H] | 456.1 |

CC(=NO)[Si](C)(C)C:

| bond | radicals formed | bond dissociation enthalpy (kJ/mol) |
| --- | --- | --- |
| N-O | CC(=[N])[Si](C)(C)C + [OH] | 245.4 |
| C-Si | C[C]=NO + C[Si](C)C | 398.1 |
| C-Si | CC(=NO)[Si](C)C + [CH3] | 383.1 |
| C-H | [CH2]C(=NO)[Si](C)(C)C + [H] | 370.8 |
| O-H | CC(=N[O])[Si](C)(C)C + [H] | 346.2 |
| C-H | [CH2][Si](C)(C)C(C)=NO + [H] | 423.9 |

NCN=CCF:

| bond | radicals formed | bond dissociation enthalpy (kJ/mol) |
| --- | --- | --- |
| C-N | [NH2] + [CH2]N=CCF | 320.4 |
| C-N | [CH2]N + [N]=CCF | 301.0 |
| C-C | [CH]=NCN + [CH2]F | 375.4 |
| C-F | [CH2]C=NCN + [F] | 415.9 |
| N-H | [NH]CN=CCF + [H] | 425.6 |
| C-H | N[CH]N=CCF + [H] | 320.1 |
| C-H | NCN=[C]CF + [H] | 407.4 |
| C-H | NCN=C[CH]F + [H] | 365.6 |

OOCC=Cc1ccc(C(F)(F)F)cc1:

| bond | radicals formed | bond dissociation enthalpy (kJ/mol) |
| --- | --- | --- |
| O-O | [OH] + [O]CC=Cc1ccc(C(F)(F)F)cc1 | 185.4 |
| C-O | [O]O + [CH2]C=Cc1ccc(C(F)(F)F)cc1 | 211.3 |
| C-C | [CH]=CCOO + FC(F)(F)c1cc[c]cc1 | 491.3 |
| C-C | OOCC=Cc1cc[c]cc1 + F[C](F)F | 462.9 |
| C-F | OOCC=Cc1ccc([C](F)F)cc1 + [F] | 490.9 |
| O-H | [O]OCC=Cc1ccc(C(F)(F)F)cc1 + [H] | 360.5 |
| C-H | OOC[C]=Cc1ccc(C(F)(F)F)cc1 + [H] | 457.4 |
| C-H | OOCC=[C]c1ccc(C(F)(F)F)cc1 + [H] | 440.0 |
| C-H | OOCC=Cc1[c]cc(C(F)(F)F)cc1 + [H] | 475.5 |
| C-H | OOCC=Cc1c[c]c(C(F)(F)F)cc1 + [H] | 478.0 |

CC(C)CC=NCC(F)(F)F:

| bond | radicals formed | bond dissociation enthalpy (kJ/mol) |
| --- | --- | --- |
| C-C | [CH3] + C[CH]CC=NCC(F)(F)F | 372.1 |
| C-C | C[CH]C + [CH2]C=NCC(F)(F)F | 325.3 |
| C-C | [CH2]C(C)C + [CH]=NCC(F)(F)F | 385.8 |
| C-N | CC(C)CC=[N] + [CH2]C(F)(F)F | 319.3 |
| C-C | [CH2]N=CCC(C)C + F[C](F)F | 370.7 |
| C-F | CC(C)CC=NC[C](F)F + [F] | 535.2 |
| C-H | [CH2]C(C)CC=NCC(F)(F)F + [H] | 426.3 |
| C-H | C[C](C)CC=NCC(F)(F)F + [H] | 405.8 |
| C-H | CC(C)[CH]C=NCC(F)(F)F + [H] | 368.7 |
| C-H | CC(C)C[C]=NCC(F)(F)F + [H] | 407.0 |
| C-H | CC(C)CC=N[CH]C(F)(F)F + [H] | 379.5 |

CC(C=O)[Si](C)(C)C:

| bond | radicals formed | bond dissociation enthalpy (kJ/mol) |
| --- | --- | --- |
| C-C | [CH3] + C[Si](C)(C)[CH]C=O | 339.3 |
| C-C | C[CH][Si](C)(C)C + [CH]=O | 344.7 |
| C-Si | C[CH]C=O + C[Si](C)C | 338.2 |
| C-Si | CC(C=O)[Si](C)C + [CH3] | 386.9 |
| C-H | [CH2]C(C=O)[Si](C)(C)C + [H] | 412.1 |
| C-H | C[C](C=O)[Si](C)(C)C + [H] | 372.1 |
| C-H | CC([C]=O)[Si](C)(C)C + [H] | 370.8 |
| C-H | [CH2][Si](C)(C)C(C)C=O + [H] | 422.9 |